Conformers (computed, isolated molecules, atoms numbered as in the SMILES, hydrogens last, machine-learned potential, ±0.4 kJ/mol)

N#CC/C=C\C(O)O

conformer,shape,energy above the lowest (kJ/mol)
1,C2-C3-C4-C5 -109°; C4-C5-C6-O7 47°; C5-C6-O7-H14 51°; C5-C6-O8-H15 -180°,0.00
2,C2-C3-C4-C5 100°; C4-C5-C6-O7 -44°; C5-C6-O7-H14 -52°; C5-C6-O8-H15 180°,0.10
3,C2-C3-C4-C5 131°; C4-C5-C6-O7 -180°; C5-C6-O7-H14 178°; C5-C6-O8-H15 53°,0.41
4,C2-C3-C4-C5 -120°; C4-C5-C6-O7 178°; C5-C6-O7-H14 -177°; C5-C6-O8-H15 -54°,0.48
5,C2-C3-C4-C5 91°; C4-C5-C6-O7 4°; C5-C6-O7-H14 -175°; C5-C6-O8-H15 56°,2.84

C=Cc1cc(O)cc2nc3c(nc12)N[C@@H](C(C)=O)CC3

conformer,shape,energy above the lowest (kJ/mol)
1,C1-C2-C3-C4 17°; C4-C5-O6-H25 179°; N14-C15-C16-C17 179°,0.00
2,C1-C2-C3-C4 -17°; C4-C5-O6-H25 -179°; N14-C15-C16-C17 179°,0.02
3,C1-C2-C3-C4 19°; C4-C5-O6-H25 -1°; N14-C15-C16-C17 179°,2.52
4,C1-C2-C3-C4 -22°; C4-C5-O6-H25 -179°; N14-C15-C16-C17 -178°,4.51
5,C1-C2-C3-C4 24°; C4-C5-O6-H25 180°; N14-C15-C16-C17 -177°,4.59

C=C(C)[C@@](N)(C#N)Cc1ccc(Cl)cc1

conformer,shape,energy above the lowest (kJ/mol)
1,C1-C2-C4-N5 15°; C2-C4-N5-H21 -180°; C2-C4-C8-C9 177°; C4-C8-C9-C10 84°,0.00
2,C1-C2-C4-N5 33°; C2-C4-N5-H21 177°; C2-C4-C8-C9 -56°; C4-C8-C9-C10 95°,3.76
3,C1-C2-C4-N5 16°; C2-C4-N5-H21 56°; C2-C4-C8-C9 52°; C4-C8-C9-C10 77°,7.12
4,C1-C2-C4-N5 126°; C2-C4-N5-H21 178°; C2-C4-C8-C9 177°; C4-C8-C9-C10 85°,7.18
5,C1-C2-C4-N5 -152°; C2-C4-N5-H21 175°; C2-C4-C8-C9 53°; C4-C8-C9-C10 83°,10.36

COC(=O)n1cncc1CN

conformer,shape,energy above the lowest (kJ/mol)
1,C1-O2-C3-O4 0°; O2-C3-N5-C6 -3°; C8-C9-C10-N11 -109°; C9-C10-N11-H19 50°; hydrogen bond N11-H···O4 2.30 Å,0.00
2,C1-O2-C3-O4 -1°; O2-C3-N5-C6 -1°; C8-C9-C10-N11 -110°; C9-C10-N11-H19 164°; hydrogen bond N11-H···O4 2.24 Å,4.61
3,C1-O2-C3-O4 1°; O2-C3-N5-C6 -178°; C8-C9-C10-N11 106°; C9-C10-N11-H19 -55°,5.40
4,C1-O2-C3-O4 0°; O2-C3-N5-C6 4°; C8-C9-C10-N11 -3°; C9-C10-N11-H19 -70°,7.20
5,C1-O2-C3-O4 0°; O2-C3-N5-C6 179°; C8-C9-C10-N11 0°; C9-C10-N11-H19 -59°,8.59